Reaction enthalpies from bond strengths (calculated, gas phase, 298.15 K, bond dissociation enthalpies in kJ/mol, machine-learned potential, ±2 kJ/mol)

CC(=O)C=CC(O)C1CO1 + ClCl -> OC(C=CCl)C1CO1 + CC(=O)Cl; broken C-C in CC(=O)C=CC(O)C1CO1 406.6, Cl-Cl in ClCl 242.0; formed C-Cl in OC(C=CCl)C1CO1 401.4, C-Cl in CC(=O)Cl 352.4; ΔH 648.6 - 753.8 = -105.2 kJ/mol